Weakest bonds (computed, isolated molecules, 298.15 K, from a machine-learned potential, ±0.5 kcal/mol)

molecule: weakest bond; bond dissociation enthalpy (kcal/mol)
CCCC(C)O[N+](=O)[O-]: N-O; 42.8
O=C(CBr)OO[N+](=O)[O-]: N-O; 28.5
O=C(O)N(Oc1ccccc1)[N+](=O)[O-]: N-N; 23.7